Calculated bond dissociation enthalpy by substituent (gas phase, 298.15 K, ±0.6 kcal/mol)

| substituent | molecule | product | bond dissociation enthalpy (kcal/mol) |
| --- | --- | --- | --- |
| 4-pyridyl | c1csc(-c2ccc(-c3ccncc3)o2)c1 | [c]1cc(-c2ccncc2)oc1-c1cccs1 + [H] | 120.3 |
| methoxymethyl | COCc1ccc(-c2cccs2)o1 | COCc1c[c]c(-c2cccs2)o1 + [H] | 120.1 |
| H | c1coc(-c2cccs2)c1 | [c]1ccoc1-c1cccs1 + [H] | 120.2 |
| cyclobutyl | c1csc(-c2ccc(C3CCC3)o2)c1 | [c]1cc(C2CCC2)oc1-c1cccs1 + [H] | 119.8 |
| 2-hydroxyethyl | OCCc1ccc(-c2cccs2)o1 | OCCc1c[c]c(-c2cccs2)o1 + [H] | 120.1 |
| cyano | N#Cc1ccc(-c2cccs2)o1 | N#Cc1c[c]c(-c2cccs2)o1 + [H] | 120.8 |
| 2-thienyl | c1csc(-c2ccc(-c3cccs3)o2)c1 | [c]1cc(-c2cccs2)oc1-c1cccs1 + [H] | 120.2 |
| oxiranyl | c1csc(-c2ccc(C3CO3)o2)c1 | [c]1cc(C2CO2)oc1-c1cccs1 + [H] | 120.1 |

| substituent | molecule | product | bond dissociation enthalpy (kcal/mol) |
| --- | --- | --- | --- |
| cyanomethyl | N#CCCC(C#N)C(=O)O | [CH2]CC#N + N#C[CH]C(=O)O | 80.3 |
| acetamido | CC(=O)NCC(C#N)C(=O)O | [CH2]NC(C)=O + N#C[CH]C(=O)O | 75.1 |
| dihydroxyboryl | N#CC(CB(O)O)C(=O)O | N#C[CH]C(=O)O + [CH2]B(O)O | 77.3 |
| H | CC(C#N)C(=O)O | [CH3] + N#C[CH]C(=O)O | 80.3 |
| 4-methoxyphenyl | COc1ccc(CC(C#N)C(=O)O)cc1 | [CH2]c1ccc(OC)cc1 + N#C[CH]C(=O)O | 68.1 |
| 4-cyanophenyl | N#Cc1ccc(CC(C#N)C(=O)O)cc1 | [CH2]c1ccc(C#N)cc1 + N#C[CH]C(=O)O | 66.7 |
| 2-hydroxyethyl | N#CC(CCCO)C(=O)O | N#C[CH]C(=O)O + [CH2]CCO | 80.7 |